Conformers (calculated, gas phase, atoms numbered as in the SMILES, hydrogens last, ±0.1 kcal/mol)

O=[N+]([O-])c1ccc([C@H]2CC[C@H](CCO)CC2)cc1

conformer	shape	relative energy (kcal/mol)
1	O1-N2-C4-C5 179°; C6-C7-C8-C9 -65°; C10-C11-C12-C13 60°; C11-C12-C13-O14 57°; C12-C13-O14-H31 177°; C7 on C8 equatorial; C12 on C11 equatorial	0.00
2	O1-N2-C4-C5 179°; C6-C7-C8-C9 -63°; C10-C11-C12-C13 173°; C11-C12-C13-O14 -176°; C12-C13-O14-H31 -178°; C7 on C8 equatorial; C12 on C11 equatorial	0.77
3	O1-N2-C4-C5 179°; C6-C7-C8-C9 118°; C10-C11-C12-C13 173°; C11-C12-C13-O14 -173°; C12-C13-O14-H31 -61°; C7 on C8 equatorial; C12 on C11 equatorial	0.98
4	O1-N2-C4-C5 2°; C6-C7-C8-C9 -50°; C10-C11-C12-C13 174°; C11-C12-C13-O14 -172°; C12-C13-O14-H31 -62°; C7 on C8 equatorial; C12 on C11 equatorial	1.13
5	O1-N2-C4-C5 179°; C6-C7-C8-C9 -62°; C10-C11-C12-C13 62°; C11-C12-C13-O14 -75°; C12-C13-O14-H31 -64°; C7 on C8 equatorial; C12 on C11 equatorial	1.36

C(=C/c1ncc[nH]1)/c1cnccn1

conformer	shape	relative energy (kcal/mol)
1	C1-C2-C3-N4 -179°; C2-C1-C8-C9 179°; hydrogen bond N7-H···N13 1.87 Å	0.00
2	C1-C2-C3-N4 -158°; C2-C1-C8-C9 41°	6.93
3	C1-C2-C3-N4 3°; C2-C1-C8-C9 -4°	6.98

C(=C\c1ncc[nH]1)/c1cnccn1

conformer	shape	relative energy (kcal/mol)
1	C1-C2-C3-N4 0°; C2-C1-C8-C9 180°	0.00
2	C1-C2-C3-N4 -179°; C2-C1-C8-C9 180°	1.11
3	C1-C2-C3-N4 -180°; C2-C1-C8-C9 0°	1.43
4	C1-C2-C3-N4 0°; C2-C1-C8-C9 0°	2.27

C#CNC(=O)NCOC

conformer	shape	relative energy (kcal/mol)
1	C2-N3-C4-O5 180°; N3-C4-N6-C7 -175°; C4-N6-C7-O8 100°; N6-C7-O8-C9 -70°	0.00
2	C2-N3-C4-O5 -178°; N3-C4-N6-C7 -168°; C4-N6-C7-O8 87°; N6-C7-O8-C9 -176°	1.80
3	C2-N3-C4-O5 -178°; N3-C4-N6-C7 -172°; C4-N6-C7-O8 85°; N6-C7-O8-C9 68°	1.84
4	C2-N3-C4-O5 0°; N3-C4-N6-C7 -21°; C4-N6-C7-O8 73°; N6-C7-O8-C9 67°; hydrogen bond N3-H···O8 2.09 Å	3.47

C#CC[C@@H](N)C[C@@H]1CO1

conformer	shape	relative energy (kcal/mol)
1	C2-C3-C4-N5 61°; C3-C4-N5-H14 173°; C3-C4-C6-C7 168°; C4-C6-C7-C8 143°; hydrogen bond N5-H···O9 2.27 Å	0.00
2	C2-C3-C4-N5 64°; C3-C4-N5-H14 -170°; C3-C4-C6-C7 -56°; C4-C6-C7-C8 154°	0.21
3	C2-C3-C4-N5 -64°; C3-C4-N5-H14 57°; C3-C4-C6-C7 170°; C4-C6-C7-C8 145°	0.48
4	C2-C3-C4-N5 -63°; C3-C4-N5-H14 57°; C3-C4-C6-C7 54°; C4-C6-C7-C8 132°	0.52
5	C2-C3-C4-N5 173°; C3-C4-N5-H14 63°; C3-C4-C6-C7 173°; C4-C6-C7-C8 146°	0.73

CC(C)(C)/C=C/CC1CC1

conformer	shape	relative energy (kcal/mol)
1	C1-C2-C5-C6 120°; C5-C6-C7-C8 118°; C6-C7-C8-C9 84°	0.00
2	C1-C2-C5-C6 -1°; C5-C6-C7-C8 -4°; C6-C7-C8-C9 154°	0.23
3	C1-C2-C5-C6 0°; C5-C6-C7-C8 118°; C6-C7-C8-C9 -153°	0.24
4	C1-C2-C5-C6 122°; C5-C6-C7-C8 112°; C6-C7-C8-C9 -40°	0.71